Calculated positions (Å), relaxed molecules. Atoms in the order of the SMILES, hydrogens last

C=C[C@@H]1CC[C@@H](C(F)F)C1=O

21
C=C[C@@H]1CC[C@@H](C(F)F)C1=O
C -2.608 -0.072 1.956
C -2.171 -0.529 0.784
C -0.733 -0.629 0.394
C 0.313 0.051 1.274
C 1.533 0.195 0.356
C 0.922 0.602 -0.984
C 1.711 0.238 -2.213
F 2.898 0.901 -2.218
F 2.001 -1.092 -2.203
C -0.456 -0.060 -0.994
O -1.187 -0.115 -1.950
H -1.928 0.260 2.729
H -3.665 -0.022 2.173
H -2.878 -0.854 0.031
H -0.464 -1.691 0.296
H 0.534 -0.510 2.180
H -0.048 1.038 1.571
H 2.259 0.915 0.722
H 2.034 -0.767 0.250
H 0.750 1.682 -1.016
H 1.184 0.458 -3.138

Bonds of each atom but hydrogen, with their lengths:
C1: C2 1.332, H12 1.082, H13 1.080
C2: C1 1.332, C3 1.493, H14 1.083
C3: C2 1.493, C4 1.527, C10 1.525, H15 1.100
C4: C3 1.527, C5 1.534, H16 1.088, H17 1.092
C5: C4 1.534, C6 1.528, H18 1.086, H19 1.090
C6: C5 1.528, C7 1.505, C10 1.529, H20 1.094
C7: C6 1.505, F8 1.360, F9 1.361, H21 1.087
F8: C7 1.360
F9: C7 1.361
C10: C3 1.525, C6 1.529, O11 1.205
O11: C10 1.205

Double bonds: C1=C2, C10=O11

C6 [C@@H]: H20, C7, C10 clockwise seen from C5

O=[N+]([O-])/C=C/O

9
O=[N+]([O-])/C=C/O
O 1.189 -1.891 1.170
N 0.439 -1.424 0.322
O -0.165 -2.079 -0.516
C 0.279 0.008 0.344
C -0.524 0.591 -0.547
O -0.756 1.908 -0.638
H 0.850 0.496 1.115
H -1.057 0.010 -1.284
H -0.256 2.382 0.033

Bonds of each atom but hydrogen, with their lengths:
O1: N2 1.225
N2: O1 1.225, O3 1.223, C4 1.441
O3: N2 1.223
C4: N2 1.441, C5 1.334, H7 1.076
C5: C4 1.334, O6 1.340, H8 1.079
O6: C5 1.340, H9 0.962

Double bonds: O1=N2, C4=C5

C4=C5 E: N2 and O6 on opposite sides

CCCOC(=S)CS

18
CCCOC(=S)CS
C 0.174 -2.438 0.116
C 1.396 -1.572 -0.153
C 1.245 -0.166 0.374
O 0.168 0.450 -0.353
C -0.197 1.678 -0.014
S 0.505 2.615 1.124
C -1.397 2.106 -0.806
S -2.922 1.500 -0.028
H 0.316 -3.445 -0.270
H -0.713 -2.017 -0.354
H -0.019 -2.512 1.186
H 2.276 -2.004 0.324
H 1.606 -1.528 -1.223
H 2.144 0.434 0.231
H 0.992 -0.152 1.435
H -1.373 1.652 -1.795
H -1.425 3.186 -0.889
H -2.778 2.212 1.095

Bonds of each atom but hydrogen, with their lengths:
C1: C2 1.522, H9 1.088, H10 1.089, H11 1.090
C2: C1 1.522, C3 1.509, H12 1.090, H13 1.091
C3: C2 1.509, O4 1.438, H14 1.090, H15 1.091
O4: C3 1.438, C5 1.325
C5: O4 1.325, S6 1.633, C7 1.500
S6: C5 1.633
C7: C5 1.500, S8 1.816, H16 1.088, H17 1.084
S8: C7 1.816, H18 1.337

Double bond: C5=S6